# Electron affinities of radicals (calculated, gas phase, 298.15 K, from a machine-learned potential, ±2 kJ/mol)

radical: anion; electron affinity (kJ/mol)
[NH]CCCC(Cl)C1CO1: [NH-]CCCC(Cl)C1CO1; 119
COC(=O)[C]1C=CCCC1: COC(=O)[C-]1C=CCCC1; 142
CC1([NH])OCCO1: CC1([NH-])OCCO1; 145
CC(=O)N[C](N)C(=O)NCC(F)(F)F: CC(=O)N[C-](N)C(=O)NCC(F)(F)F; 146
C=CN1CC[C](C#N)CC1: C=CN1CC[C-](C#N)CC1; 148
[CH2]C(=O)Nc1cccc(NCN(C)C)c1: [CH2-]C(=O)Nc1cccc(NCN(C)C)c1; 185
CC(=O)Nc1cccc([N]CN(C)C)c1: CC(=O)Nc1cccc([N-]CN(C)C)c1; 200
C=C[C](NC=Cc1ccc(Cl)cc1)S(C)(=O)=O: C=C[C-](NC=Cc1ccc(Cl)cc1)S(C)(=O)=O; 210
C=CCCP[S]: C=CCCP[S-]; 216
CC(=O)NC([NH])C(=O)NCC(F)(F)F: CC(=O)NC([NH-])C(=O)NCC(F)(F)F; 216
[CH2]C(=O)NC(N)C(=O)NCC(F)(F)F: [CH2-]C(=O)NC(N)C(=O)NCC(F)(F)F; 220
C=CC([N]C=Cc1ccc(Cl)cc1)S(C)(=O)=O: C=CC([N-]C=Cc1ccc(Cl)cc1)S(C)(=O)=O; 239
CC(C)C([O])C=CCl: CC(C)C([O-])C=CCl; 239
CC(=O)[N]c1cccc(NCN(C)C)c1: CC(=O)[N-]c1cccc(NCN(C)C)c1; 250
[CH2]S(=O)(=O)C(C=C)NC=Cc1ccc(Cl)cc1: C=CC(NC=Cc1ccc(Cl)cc1)S([CH2-])(=O)=O; 268
COC1C[C](C(F)(F)F)C(=O)O1: COC1C[C-](C(F)(F)F)C(=O)O1; 269
CC(=O)[N]C(N)C(=O)NCC(F)(F)F: CC(=O)[N-]C(N)C(=O)NCC(F)(F)F; 345
CN(C)COC(=O)c1cccc(C([O])=O)c1: CN(C)COC(=O)c1cccc(C(=O)[O-])c1; 367
CC(=O)NC(N)C(=O)[N]CC(F)(F)F: CC(=O)NC(N)C(=O)[N-]CC(F)(F)F; 367